Computed forces (±0.2 kcal/mol/Å), one bond to hydrogen stretched or pressed. Atoms in the order of the SMILES, hydrogens last

molecule,bond,relaxed length (Å),length (Å),"force on H, away from its neighbour (kcal/mol/Å)",energy above the relaxed shape (kcal/mol)
OCCc1cccc(COC(F)(F)F)c1,C2–H17,1.094,0.964,141.1,8.1